Distorted molecules, calculated positions (Å), displacements from the relaxed shape (Å), forces (kcal/mol/Å, ±0.2) and work on the way back, half of force times distance (kcal/mol). Atoms in the order of the SMILES, hydrogens last

C#CCOC(=S)CC#CC:

atom  x (Å)   y (Å)   z (Å)   dx (Å)  dy (Å)  dz (Å)  Fx (kcal/mol/Å)  Fy (kcal/mol/Å)  Fz (kcal/mol/Å)  work (kcal/mol)
C1    -2.620  -2.904  -0.959  0.025   -0.003  0.002   -5.5             -7.2             -4.2             0.1
C2    -2.050  -2.370  -0.050  0.036   -0.027  0.004   -3.9             8.8              2.2              0.2
C3    -1.424  -1.658  1.046   0.025   0.020   -0.027  -30.5            -25.7            33.8             1.1
O4    -0.249  -1.102  0.565   -0.043  0.025   -0.049  39.4             24.9             21.2             1.1
C5    0.511   -0.448  1.497   -0.023  0.027   -0.009  3.3              -14.9            -25.4            0.1
S6    0.203   -0.324  3.076   0.023   -0.046  -0.006  -5.3             1.2              4.3              0.1
C7    1.779   0.058   0.832   0.000   -0.005  -0.004  -52.8            55.4             19.4             0.2
C8    1.474   1.073   -0.185  0.020   -0.014  -0.030  21.5             -51.6            57.6             0.3
C9    1.216   1.897   -0.982  0.049   -0.041  -0.023  -33.8            71.3             -58.8            1.6
C10   0.770   2.952   -1.944  -0.051  -0.012  -0.006  119.1            20.4             35.9             3.3
H11   -3.149  -3.424  -1.713  -0.016  -0.032  0.053   -0.4             -1.2             -4.3             0.1
H12   -2.074  -0.870  1.471   -0.003  0.004   0.006   4.0              -7.6             -7.4             0.0
H13   -1.263  -2.393  1.896   -0.012  -0.018  0.009   4.4              20.5             -19.9            0.3
H14   2.240   -0.714  0.392   -0.048  0.059   0.040   36.1             -71.6            -40.2            3.8
H15   2.438   0.391   1.595   0.007   -0.077  -0.011  9.1              15.9             13.4             0.7
H16   0.875   3.983   -1.477  -0.045  0.025   0.030   -2.1             -30.2            -12.0            0.5
H17   -0.181  2.818   -2.221  0.025   -0.021  0.055   -79.3            -13.8            -28.1            1.6
H18   1.495   2.900   -2.802  0.022   -0.001  0.004   -23.4            5.7              12.6             0.2

Sum of the work: 15.2 kcal/mol. Energy above the relaxed shape: 14.5 kcal/mol

O=[N+]([O-])c1ccc(/N=C\C=C/[SiH3])cc1:

atom  x (Å)   y (Å)   z (Å)   dx (Å)  dy (Å)  dz (Å)  Fx (kcal/mol/Å)  Fy (kcal/mol/Å)  Fz (kcal/mol/Å)  work (kcal/mol)
O1    1.682   -4.608  1.995   0.000   0.000   0.000   -0.2             0.3              -0.5             0.0
N2    0.920   -4.316  1.084   0.000   0.000   0.000   0.2              -1.2             0.2              0.0
O3    0.571   -5.082  0.197   0.000   0.000   0.000   0.2              0.3              0.2              0.0
C4    0.389   -2.953  1.052   0.000   0.000   0.000   -0.3             1.0              0.3              0.0
C5    0.773   -2.058  2.040   0.000   0.000   0.000   0.5              -0.3             0.1              0.0
C6    0.263   -0.771  2.011   0.000   0.000   0.000   -0.4             -0.5             -0.9             0.0
C7    -0.604  -0.381  0.986   0.000   0.000   0.000   -0.9             -14.2            8.4              0.0
N8    -1.153  0.912   1.007   0.000   0.000   0.000   -4.7             -57.5            35.8             0.0
C9    -0.754  1.682   0.128   0.049   -0.096  -0.006  -52.5            146.4            -18.7            8.3
C10   0.206   1.607   -0.910  0.000   0.000   0.000   29.1             -27.9            -17.7            0.0
C11   0.494   2.542   -1.836  0.000   0.000   0.000   -3.7             1.6              2.9              0.0
Si12  -0.244  4.236   -2.096  0.000   0.000   0.000   -1.7             0.9              1.5              0.0
C13   -0.985  -1.304  0.010   0.000   0.000   0.000   0.3              0.3              0.6              0.0
C14   -0.489  -2.598  0.040   0.000   0.000   0.000   0.4              -0.2             -0.6             0.0
H15   1.454   -2.377  2.814   0.000   0.000   0.000   -0.2             -0.1             -0.2             0.0
H16   0.530   -0.055  2.774   0.000   0.000   0.000   0.0              0.1              0.3              0.0
H17   -1.298  2.743   0.192   0.000   0.000   0.000   27.1             -46.9            -6.3             0.0
H18   0.742   0.666   -0.910  0.000   0.000   0.000   6.5              -1.1             -6.3             0.0
H19   1.272   2.272   -2.547  0.000   0.000   0.000   -0.4             -0.6             1.3              0.0
H20   -1.103  4.655   -0.976  0.000   0.000   0.000   0.2              0.2              -0.5             0.0
H21   -1.038  4.227   -3.340  0.000   0.000   0.000   0.3              -0.3             -0.2             0.0
H22   0.865   5.195   -2.249  0.000   0.000   0.000   0.3              -0.2             -0.1             0.0
H23   -1.675  -1.001  -0.765  0.000   0.000   0.000   -0.1             -0.1             0.2              0.0
H24   -0.768  -3.327  -0.706  0.000   0.000   0.000   0.1              0.0              0.2              0.0

Sum of the work: 8.3 kcal/mol. Energy above the relaxed shape: 8.8 kcal/mol

CO[SiH2][C@@H]1CO1:

atom  x (Å)   y (Å)   z (Å)   dx (Å)  dy (Å)  dz (Å)  Fx (kcal/mol/Å)  Fy (kcal/mol/Å)  Fz (kcal/mol/Å)  work (kcal/mol)
C1    1.674   1.373   0.337   -0.136  0.018   0.007   84.9             44.3             -65.0            5.6
O2    1.532   0.665   -0.953  0.021   -0.005  -0.073  -39.1            8.4              25.4             1.4
Si3   -0.026  0.068   -1.197  -0.039  -0.038  -0.006  0.8              50.3             22.0             1.0
C4    -0.574  -1.167  0.072   -0.061  -0.009  0.001   46.0             3.8              -39.0            1.4
C5    -1.822  -1.181  0.732   0.059   -0.045  0.118   -161.3           58.8             -128.1           13.6
O6    -0.880  -0.555  1.338   -0.055  0.009   -0.029  75.5             38.3             79.5             3.1
H7    1.712   0.672   1.075   0.052   -0.036  -0.118  -22.2            -38.3            53.7             3.1
H8    1.103   2.312   0.501   -0.077  0.073   0.059   -4.8             -25.3            -7.4             1.0
H9    2.798   1.696   0.343   -0.052  0.031   0.055   -43.6            -3.9             -6.2             -0.9
H10   -0.033  -0.511  -2.500  -0.103  -0.022  0.036   -0.1             -7.8             -19.8            0.3
H11   -0.998  1.280   -1.005  -0.004  0.093   0.109   15.6             -24.7            -6.9             1.6
H12   -0.044  -2.093  0.110   -0.056  0.011   -0.056  13.6             -12.1            10.9             0.8
H13   -2.721  -0.511  0.149   -0.118  -0.084  -0.075  52.0             -29.5            40.3             3.3
H14   -2.279  -2.057  0.957   0.010   -0.007  -0.069  -17.2            -62.4            40.5             1.3

Sum of the work: 36.4 kcal/mol. Energy above the relaxed shape: 38.1 kcal/mol